# Calculated geometry (isolated molecules, Å, at the energy minimum)

## CC(=O)[C@@H]1CC[C@H](C(F)F)C1, C8H12F2O

23
CC(=O)[C@@H]1CC[C@H](C(F)F)C1 C8H12F2O
C -2.156 -1.183 1.774
C -1.450 -0.385 0.710
O -1.771 0.757 0.452
C -0.304 -1.071 -0.005
C 0.983 -0.857 0.819
C 1.411 0.558 0.440
C 1.095 0.663 -1.062
C 0.622 2.040 -1.433
F 1.590 2.957 -1.146
F 0.404 2.115 -2.777
C 0.024 -0.415 -1.351
H -2.771 -0.531 2.386
H -1.445 -1.729 2.393
H -2.792 -1.923 1.286
H -0.539 -2.132 -0.100
H 1.731 -1.581 0.493
H 0.840 -0.989 1.892
H 0.812 1.285 0.992
H 2.456 0.760 0.659
H 1.991 0.475 -1.654
H -0.293 2.334 -0.923
H -0.863 0.012 -1.814
H 0.424 -1.163 -2.033

Rotational constants (GHz): 1.994, 0.684, 0.636

## CC(=O)[C@@H]1CC[C@@H](C=O)C1, C8H12O2

22
CC(=O)[C@@H]1CC[C@@H](C=O)C1 C8H12O2
C -1.993 2.178 -0.862
C -0.801 1.278 -1.064
O 0.103 1.577 -1.815
C -0.779 0.000 -0.247
C -0.117 0.323 1.113
C 1.370 0.125 0.835
C 1.387 -1.157 -0.019
C 1.409 -2.335 0.921
O 0.497 -3.106 1.100
C 0.112 -1.089 -0.871
H -2.864 1.712 -1.326
H -2.219 2.291 0.198
H -1.815 3.147 -1.317
H -1.806 -0.336 -0.101
H -0.354 1.320 1.483
H -0.462 -0.399 1.856
H 1.759 0.954 0.246
H 1.967 0.043 1.744
H 2.298 -1.208 -0.618
H 2.346 -2.442 1.500
H 0.357 -0.824 -1.897
H -0.394 -2.051 -0.862

Rotational constants (GHz): 3.009, 0.796, 0.784